Calculated reaction thermochemistry (isolated molecules, 298.15 K, ±3 kJ/mol)

reaction: ΔH (kJ/mol)
- CCC1CCC(C=O)CC1Br + [H][H] (hydrogen) = CCC1CCC(CO)CC1Br: -70
- CCC1CCC(C=O)CC1Br = CCC1C=CC(C=O)CC1 + Br (hydrogen bromide): 81
- CCC1CCC(CC)C(C(C)C)C1 + C (methane) = CC (ethane) + CCC1CCC(CC)C(CC)C1: 14
- CCC1CCC(CC)C(C(C)C)C1 + ClCl (chlorine) = CCC1CCC(CC)C(Cl)(C(C)C)C1 + Cl (hydrogen chloride): -135
- CCC1CCC(Cl)C([N+](=O)[O-])C1 + O (water) = CCC1CCC(O)C([N+](=O)[O-])C1 + Cl (hydrogen chloride): 13
- CCC1CCC(Cl)C([N+](=O)[O-])C1 + C (methane) = CC (ethane) + CC1CCC(Cl)C([N+](=O)[O-])C1: 9
- CCC1CCC(OC(C)=O)C(OC)C1 + O (water) = CC(=O)O (acetic acid) + CCC1CCC(O)C(OC)C1: 15
- CCC1CCC(OC(C)=O)C(OC)C1 + ClCl (chlorine) = CCC1CCC(OC(=O)CCl)C(OC)C1 + Cl (hydrogen chloride): -94
- CCC1CCC(OC)C(O)C1 = CCC1C=CC(OC)CC1 + O (water): 57
- CCC1CCC(OC)C(O)C1 = CCC1CCC(OC)C(=O)C1 + [H][H] (hydrogen): 75
- CCC1CCC(OC)CC1C + ClCl (chlorine) = CCC1CCC(OC)CC1CCl + Cl (hydrogen chloride): -121
- CCC1CCC(OC)CC1C + ClCl (chlorine) = CCC1CCC(OCCl)CC1C + Cl (hydrogen chloride): -138
- CN(C)C1CC(CN)CCC1C(C)(C)C + ClCl (chlorine) = CN(C)C1CC(CN)CCC1(Cl)C(C)(C)C + Cl (hydrogen chloride): -122
- CN(C)C1CC(CN)CCC1C(C)(C)C + ClCl (chlorine) = CN(C)C1CC(C(N)Cl)CCC1C(C)(C)C + Cl (hydrogen chloride): -152
- CN(C)C1CC(CN)CCC1C1CC1 + [H][H] (hydrogen) = CC(C)C1CCC(CN)CC1N(C)C: -150
- CN(C)C1CC(CN)CCC1C1CC1 + ClCl (chlorine) = CN(C)C1(Cl)CC(CN)CCC1C1CC1 + Cl (hydrogen chloride): -136
- CN(C)C1CCC(C#N)CC1C(N)=O + O (water) = CN(C)C1CCC(C#N)CC1C(=O)O + N (ammonia): 13
- CN(C)C1CCC(C#N)CC1C(N)=O + ClCl (chlorine) = CN(C)C1CC(Cl)C(C#N)CC1C(N)=O + Cl (hydrogen chloride): -124
- CN(C)C1CCC(C(=O)O)C(C#N)C1 = CN(C)C1CCCC(C#N)C1 + O=C=O (carbon dioxide): -29
- CN(C)C1CCC(C(=O)O)C(C#N)C1 + O (water) = CN(C)C1CCC(C(=O)O)C(C(N)=O)C1: -69
- CN(C)C1CCC(C(=O)O)C(CO)C1 + C (methane) = CC1CC(N(C)C)CCC1C(=O)O + CO (methanol): 26
- CN(C)C1CCC(C(=O)O)C(CO)C1 = CN(C)C1CCCC(CO)C1 + O=C=O (carbon dioxide): -19